Electron affinities of radicals, computed (gas phase, 298.15 K, ±1.9 kJ/mol)

radical	anion	electron affinity (kJ/mol)
O=S1(=O)[CH]CC=C1S	O=S1(=O)[CH-]CC=C1S	198.9
O=S1(=O)CCC=C1[S]	O=S1(=O)CCC=C1[S-]	281.7